One bond to hydrogen stretched or pressed, computed positions (Å) and forces (kJ/mol/Å, ±0.9). Atoms in the order of the SMILES, hydrogens last

| molecule | bond | relaxed length (Å) | length (Å) | force on H, away from its neighbour (kJ/mol/Å) | energy above the relaxed shape (kJ/mol) |
| --- | --- | --- | --- | --- | --- |
| C/C(=C\Cc1ccccc1)OC(F)(F)F | C1–H16 | 1.089 | 1.417 | -431.7 | 95.8 |
| Cc1ccc(CC(=O)C(=O)CCCl)cc1 | C4–H20 | 1.083 | 1.408 | -455.3 | 99.8 |
| CSC(=O)C1CC1 | C6–H12 | 1.080 | 1.187 | -270.8 | 16.2 |
| CC/C=C/C=C/C=C/OC | C2–H14 | 1.093 | 1.202 | -251.1 | 15.3 |

C/C(=C\Cc1ccccc1)OC(F)(F)F

{"atoms": ["C", "C", "C", "C", "C", "C", "C", "C", "C", "C", "O", "C", "F", "F", "F", "H", "H", "H", "H", "H", "H", "H", "H", "H", "H", "H"],
 "positions": [[0.449, 0.165, -2.957], [-0.177, -0.793, -2.006], [-0.801, -0.542, -0.856], [-1.006, 0.823, -0.271], [-0.261, 1.022, 1.029], [-0.893, 1.603, 2.126], [-0.204, 1.816, 3.316], [1.131, 1.446, 3.423], [1.771, 0.863, 2.335], [1.079, 0.651, 1.148], [0.004, -2.079, -2.538], [-0.473, -3.171, -1.919], [-1.797, -3.147, -1.768], [0.062, -3.357, -0.71], [-0.165, -4.215, -2.668], [1.811, -0.175, -3.149], [0.391, 1.185, -2.597], [-0.044, 0.104, -3.927], [-1.188, -1.359, -0.266], [-0.708, 1.598, -0.978], [-2.071, 0.972, -0.086], [-1.934, 1.891, 2.048], [-0.713, 2.265, 4.158], [1.666, 1.605, 4.348], [2.808, 0.569, 2.411], [1.577, 0.184, 0.308]],
 "forces": [[326.9, -89.9, -38.4], [35.4, -10.8, -17.5], [1.3, 7.7, 1.2], [0.6, 3.9, -1.9], [3.9, -1.5, 2.2], [-1.5, 0.9, -0.4], [-1.5, 0.3, 0.2], [-3.5, 1.1, 1.3], [3.5, -1.7, -3.5], [-3.9, 0.7, 1.7], [-2.0, 0.8, 1.3], [1.2, 0.1, 0.5], [-3.3, -0.8, 0.9], [-0.6, 0.4, -1.5], [0.5, 0.9, 1.1], [-414.9, 104.1, 58.5], [25.6, -2.0, -0.1], [30.8, -9.8, -4.8], [-1.4, -2.0, -0.7], [-0.3, -0.9, 1.1], [-0.2, -0.3, -0.3], [0.9, -0.4, 0.6], [1.1, -0.8, -0.7], [1.4, 0.5, 0.9], [-1.1, -0.1, -0.2], [1.3, -0.5, -1.5]]}

Cc1ccc(CC(=O)C(=O)CCCl)cc1

{"atoms": ["C", "C", "C", "C", "C", "C", "C", "O", "C", "O", "C", "C", "Cl", "C", "C", "H", "H", "H", "H", "H", "H", "H", "H", "H", "H", "H", "H", "H"],
 "positions": [[-3.12, -1.914, 2.378], [-1.77, -1.619, 1.785], [-1.296, -2.359, 0.699], [-0.056, -2.089, 0.139], [0.749, -1.073, 0.654], [2.088, -0.774, 0.015], [1.85, -0.045, -1.282], [1.921, -0.557, -2.376], [1.46, 1.439, -1.175], [1.618, 2.031, -0.13], [0.926, 2.078, -2.427], [0.562, 3.526, -2.191], [-0.052, 4.26, -3.696], [0.28, -0.327, 1.73], [-0.965, -0.604, 2.289], [-3.912, -1.728, 1.654], [-3.307, -1.292, 3.251], [-3.193, -2.957, 2.684], [-1.906, -3.154, 0.289], [0.397, -2.845, -0.959], [2.685, -0.151, 0.677], [2.623, -1.693, -0.217], [0.064, 1.504, -2.771], [1.676, 1.978, -3.212], [-0.218, 3.625, -1.443], [1.422, 4.108, -1.876], [0.885, 0.476, 2.127], [-1.311, -0.018, 3.131]],
 "forces": [[1.3, -0.5, -2.0], [3.7, 3.1, -0.1], [5.3, -19.9, -25.3], [119.3, -212.4, -301.1], [24.6, -14.3, -30.2], [0.4, 1.3, 0.9], [-1.4, -1.9, -0.1], [1.4, 0.9, 0.3], [1.2, 2.8, 4.6], [-0.8, -3.0, -5.0], [-2.8, 1.3, 2.0], [3.7, 1.0, 0.9], [-0.4, -0.3, 0.0], [-11.8, -5.3, 1.3], [2.4, 3.9, 3.1], [-0.1, -0.1, 0.0], [0.7, 0.3, -0.2], [0.3, -1.0, 0.1], [-1.3, -0.5, 0.7], [-144.3, 247.1, 354.2], [-0.4, 0.7, 0.4], [-2.1, 0.2, 0.7], [0.4, -0.6, 0.1], [1.2, -0.2, -2.3], [-0.4, 0.2, 0.4], [-1.9, -1.2, -0.9], [1.7, -0.9, -1.7], [0.0, -0.4, -0.9]]}

CSC(=O)C1CC1

{"atoms": ["C", "S", "C", "O", "C", "C", "C", "H", "H", "H", "H", "H", "H", "H", "H"],
 "positions": [[-2.172, 2.008, 0.691], [-1.929, 0.499, -0.255], [-0.214, 0.24, 0.09], [0.435, 0.988, 0.787], [0.336, -0.973, -0.555], [1.415, -1.714, 0.204], [1.782, -0.911, -0.994], [-1.941, 1.83, 1.737], [-1.534, 2.796, 0.305], [-3.217, 2.281, 0.578], [-0.352, -1.551, -1.153], [1.695, -1.263, 1.266], [1.409, -2.789, 0.126], [2.032, -1.429, -1.906], [2.281, 0.03, -0.823]],
 "forces": [[-1.2, 0.1, -1.4], [-1.1, 1.0, 1.0], [0.7, 1.1, -0.1], [-0.8, 1.4, 0.5], [3.6, -0.6, 5.2], [59.3, 98.5, 223.6], [1.2, 1.1, 5.9], [0.7, -0.4, 0.6], [0.3, -0.4, 0.1], [0.1, 0.2, -0.1], [-0.7, -0.6, 0.9], [-64.9, -102.6, -242.1], [2.0, 1.3, 6.8], [1.4, -0.7, 0.0], [-0.7, 0.5, -0.9]]}

CC/C=C/C=C/C=C/OC

{"atoms": ["C", "C", "C", "C", "C", "C", "C", "C", "O", "C", "H", "H", "H", "H", "H", "H", "H", "H", "H", "H", "H", "H", "H", "H"],
 "positions": [[-4.246, 2.184, -0.097], [-3.828, 0.737, 0.155], [-2.388, 0.626, 0.541], [-1.457, -0.037, -0.161], [-0.062, -0.117, 0.214], [0.868, -0.781, -0.499], [2.265, -0.867, -0.137], [3.143, -1.542, -0.898], [4.466, -1.704, -0.688], [4.985, -1.089, 0.476], [-3.671, 2.612, -0.916], [-4.072, 2.796, 0.788], [-5.303, 2.251, -0.349], [-4.029, 0.074, -0.827], [-4.452, 0.322, 0.951], [-2.086, 1.142, 1.448], [-1.751, -0.551, -1.073], [0.236, 0.394, 1.124], [0.561, -1.289, -1.41], [2.579, -0.368, 0.77], [2.834, -2.043, -1.806], [6.047, -1.307, 0.489], [4.512, -1.495, 1.372], [4.831, -0.009, 0.445]],
 "forces": [[-3.4, -7.3, -10.3], [-36.1, -119.2, -182.5], [-3.7, -7.3, -11.2], [2.0, 0.1, -1.3], [1.1, 0.4, 2.3], [-0.4, -1.3, -3.1], [-0.8, 0.1, 0.8], [-0.5, 0.3, -1.2], [-0.7, -0.3, -0.3], [1.0, 2.2, -0.1], [0.7, 1.0, -0.3], [1.1, -0.4, 3.2], [1.2, -0.1, 1.1], [41.7, 137.2, 206.1], [-1.8, -5.7, -8.0], [-1.9, 0.9, 0.5], [-0.6, 0.9, 1.8], [0.1, -0.1, -0.1], [0.5, 0.7, 1.6], [0.2, 0.0, -0.1], [0.7, 0.1, 1.0], [0.0, -0.8, 0.0], [-0.2, 0.3, 0.1], [-0.1, -1.5, 0.3]]}